Relaxed molecules: calculated positions (Å); atoms in the order of the SMILES, hydrogens last

# OCCCOCOC(F)(F)F

Bonds of each atom but hydrogen, with their lengths:
O1: C2 1.420, H12 0.958
C2: O1 1.420, C3 1.520, H13 1.088, H14 1.091
C3: C2 1.520, C4 1.509, H15 1.091, H16 1.092
C4: C3 1.509, O5 1.431, H17 1.091, H18 1.095
O5: C4 1.431, C6 1.372
C6: O5 1.372, O7 1.441, H19 1.084, H20 1.089
O7: C6 1.441, C8 1.338
C8: O7 1.338, F9 1.335, F10 1.344, F11 1.320
F9: C8 1.335
F10: C8 1.344
F11: C8 1.320

Angles: O1–C2–C3 112°, C2–C3–C4 113°, C3–C4–O5 108°, C4–O5–C6 113°, O5–C6–O7 113°, C6–O7–C8 117°, O7–C8–F9 113°, O7–C8–F10 113°, O7–C8–F11 108°, F9–C8–F10 106°, F9–C8–F11 109°, F10–C8–F11 107°

Positions:
O1 -2.325 -0.698 0.666
C2 -1.966 0.639 0.980
C3 -0.725 0.706 1.855
C4 0.485 0.079 1.206
O5 0.757 0.787 -0.008
C6 1.827 0.286 -0.705
O7 1.568 -1.008 -1.285
C8 0.705 -1.054 -2.307
F9 0.916 -0.096 -3.212
F10 -0.574 -0.931 -1.913
F11 0.824 -2.227 -2.901
H12 -1.856 -0.956 -0.129
H13 -2.810 1.070 1.515
H14 -1.812 1.219 0.069
H15 -0.916 0.178 2.790
H16 -0.511 1.749 2.096
H17 0.298 -0.973 0.984
H18 1.361 0.145 1.859
H19 2.067 0.991 -1.493
H20 2.687 0.092 -0.065

# C=C(C)CC(=S)OC

Bonds of each atom but hydrogen, with their lengths:
C1: C2 1.334, H9 1.081, H10 1.082
C2: C1 1.334, C3 1.498, C4 1.509
C3: C2 1.498, H11 1.088, H12 1.090, H13 1.092
C4: C2 1.509, C5 1.508, H14 1.089, H15 1.089
C5: C4 1.508, S6 1.632, O7 1.329
S6: C5 1.632
O7: C5 1.329, C8 1.428
C8: O7 1.428, H16 1.084, H17 1.088, H18 1.088

Angles: C1–C2–C3 123°, C1–C2–C4 121°, C3–C2–C4 116°, C2–C4–C5 112°, C4–C5–S6 125°, C4–C5–O7 110°, S6–C5–O7 125°, C5–O7–C8 118°

Positions:
C1 -0.358 0.957 2.109
C2 -0.856 0.268 1.081
C3 -1.430 -1.108 1.231
C4 -0.877 0.858 -0.308
C5 0.045 0.118 -1.244
S6 -0.444 -0.892 -2.429
O7 1.309 0.397 -0.945
C8 2.335 -0.240 -1.707
H9 -0.347 0.542 3.107
H10 0.049 1.950 1.974
H11 -1.352 -1.452 2.260
H12 -0.920 -1.821 0.583
H13 -2.482 -1.117 0.938
H14 -0.555 1.898 -0.268
H15 -1.882 0.808 -0.724
H16 3.267 0.112 -1.280
H17 2.248 -1.321 -1.624
H18 2.252 0.042 -2.755

# CC(=O)O[C@@H]1C(=O)N[C@@H]1c1ccc(N)cc1

Bonds of each atom but hydrogen, with their lengths:
C1: C2 1.495, H17 1.086, H18 1.089, H19 1.085
C2: C1 1.495, O3 1.202, O4 1.356
O3: C2 1.202
O4: C2 1.356, C5 1.409
C5: O4 1.409, C6 1.540, C9 1.566, H20 1.087
C6: C5 1.540, O7 1.200, N8 1.366
O7: C6 1.200
N8: C6 1.366, C9 1.466, H21 1.007
C9: C5 1.566, N8 1.466, C10 1.498, H22 1.089
C10: C9 1.498, C11 1.393, C16 1.393
C11: C10 1.393, C12 1.387, H23 1.082
C12: C11 1.387, C13 1.398, H24 1.083
C13: C12 1.398, N14 1.394, C15 1.396
N14: C13 1.394, H25 1.006, H26 1.006
C15: C13 1.396, C16 1.387, H27 1.083
C16: C10 1.393, C15 1.387, H28 1.082

Angles: C1–C2–O3 126°, C1–C2–O4 111°, O3–C2–O4 123°, C2–O4–C5 114°, O4–C5–C6 113°, O4–C5–C9 116°, C6–C5–C9 86°, C5–C6–O7 136°, C5–C6–N8 91°, O7–C6–N8 133°, C6–N8–C9 97°, C5–C9–N8 86°, C5–C9–C10 116°, N8–C9–C10 116°, C9–C10–C11 122°, C9–C10–C16 120°, C11–C10–C16 118°, C10–C11–C12 121°, C11–C12–C13 120°, C12–C13–N14 121°, C12–C13–C15 119°, N14–C13–C15 121°, C13–C15–C16 120°, C10–C16–C15 121°

Positions:
C1 -2.605 -1.123 -1.081
C2 -1.231 -1.117 -1.669
O3 -0.866 -0.481 -2.622
O4 -0.398 -1.915 -0.956
C5 0.950 -1.838 -1.358
C6 1.883 -2.695 -0.483
O7 1.985 -3.861 -0.217
N8 2.595 -1.584 -0.128
C9 1.754 -0.605 -0.824
C10 0.992 0.351 0.042
C11 0.626 0.033 1.348
C12 -0.142 0.903 2.107
C13 -0.572 2.121 1.572
N14 -1.399 2.968 2.309
C15 -0.211 2.441 0.262
C16 0.561 1.565 -0.487
H17 -2.903 -2.134 -0.818
H18 -2.583 -0.529 -0.168
H19 -3.303 -0.683 -1.785
H20 1.055 -2.003 -2.427
H21 3.417 -1.477 0.444
H22 2.276 -0.073 -1.618
H23 0.940 -0.909 1.779
H24 -0.421 0.638 3.119
H25 -1.313 2.873 3.307
H26 -1.366 3.933 2.026
H27 -0.543 3.376 -0.171
H28 0.817 1.823 -1.506

# CCCCOc1ccccc1

Bonds of each atom but hydrogen, with their lengths:
C1: C2 1.522, H12 1.090, H13 1.091, H14 1.089
C2: C1 1.522, C3 1.522, H15 1.090, H16 1.093
C3: C2 1.522, C4 1.510, H17 1.092, H18 1.094
C4: C3 1.510, O5 1.420, H19 1.095, H20 1.094
O5: C4 1.420, C6 1.359
C6: O5 1.359, C7 1.392, C11 1.397
C7: C6 1.392, C8 1.395, H21 1.079
C8: C7 1.395, C9 1.385, H22 1.081
C9: C8 1.385, C10 1.394, H23 1.080
C10: C9 1.394, C11 1.385, H24 1.081
C11: C6 1.397, C10 1.385, H25 1.080

Angles: C1–C2–C3 112°, C2–C3–C4 113°, C3–C4–O5 108°, C4–O5–C6 117°, O5–C6–C7 124°, O5–C6–C11 116°, C7–C6–C11 120°, C6–C7–C8 119°, C7–C8–C9 121°, C8–C9–C10 119°, C9–C10–C11 120°, C6–C11–C10 120°

Positions:
C1 -3.369 1.095 2.268
C2 -2.250 0.368 1.537
C3 -2.084 0.865 0.108
C4 -1.000 0.140 -0.654
O5 0.236 0.411 -0.010
C6 1.352 -0.167 -0.526
C7 1.366 -0.992 -1.647
C8 2.577 -1.527 -2.088
C9 3.762 -1.250 -1.426
C10 3.738 -0.423 -0.304
C11 2.544 0.117 0.145
H12 -3.174 2.167 2.307
H13 -4.324 0.951 1.761
H14 -3.476 0.736 3.291
H15 -1.309 0.499 2.071
H16 -2.454 -0.706 1.520
H17 -1.859 1.934 0.109
H18 -3.023 0.737 -0.438
H19 -1.187 -0.939 -0.653
H20 -0.956 0.482 -1.692
H21 0.457 -1.224 -2.180
H22 2.580 -2.167 -2.959
H23 4.693 -1.671 -1.776
H24 4.654 -0.198 0.224
H25 2.507 0.760 1.012